Distorted molecules: calculated positions (Å) and forces (eV/Å, ±0.009); atoms in the order of the SMILES, hydrogens last

# CN(/C=C/Br)CN

Energy above the relaxed shape: 1.23 eV

atom x y z Fx Fy Fz
C1 0.68 -1.08 0.81 -0.06 -0.03 0.08
N2 0.33 -0.39 -0.42 0.10 -0.25 0.18
C3 -1.01 -0.28 -0.70 5.24 3.76 -4.74
C4 -2.04 -0.72 -0.19 -4.19 -6.26 8.83
Br5 -3.79 -0.69 -0.63 -1.26 0.40 -0.86
C6 1.14 0.78 -0.73 -0.11 0.02 0.00
N7 1.03 1.92 0.16 0.03 0.01 0.02
H8 0.28 -0.58 1.70 0.03 -0.02 0.02
H9 1.76 -1.13 0.89 0.00 0.00 -0.01
H10 0.29 -2.10 0.78 0.01 0.02 0.02
H11 -1.23 0.30 -1.59 0.57 0.31 -0.41
H12 -1.91 -1.42 0.88 -0.35 2.06 -3.15
H13 2.18 0.47 -0.74 -0.01 -0.02 0.02
H14 0.86 1.10 -1.73 0.00 -0.01 0.01
H15 1.35 1.70 1.09 -0.01 0.00 0.00
H16 0.07 2.23 0.24 -0.01 0.01 -0.01

Bond to hydrogen, length, relaxed length, force on H away from its neighbour:
C1–H8 1.10 1.10 0.00
C1–H9 1.08 1.08 0.00
C1–H10 1.09 1.09 -0.02
C3–H11 1.08 1.08 0.39
C4–H12 1.29 1.07 -3.78
C6–H13 1.09 1.09 0.00
C6–H14 1.09 1.09 -0.01
N7–H15 1.01 1.01 0.00
N7–H16 1.01 1.01 0.01

# CC(=O)Oc1cccc(Br)c1

Energy above the relaxed shape: 5.98 eV

atom x y z Fx Fy Fz
C1 -3.40 -0.65 0.34 1.87 -1.48 -7.42
C2 -1.89 -0.44 -0.23 -6.31 -6.79 -1.94
O3 -1.56 -1.15 -1.16 0.89 1.16 -0.85
O4 -1.18 0.10 0.60 3.65 3.64 3.45
C5 0.20 0.20 0.27 -4.61 5.36 -4.72
C6 0.46 1.22 -0.81 16.23 -11.93 9.34
C7 1.94 1.42 -1.01 -4.99 -6.69 4.94
C8 2.88 0.42 -0.33 -7.44 2.83 -0.77
C9 2.42 -0.43 0.62 -3.12 0.67 -0.75
Br10 3.62 -1.50 1.39 1.41 -1.59 1.37
C11 0.95 -0.56 0.94 8.77 1.64 -2.26
H12 -3.98 -1.20 -0.57 1.52 0.72 2.48
H13 -3.43 -1.10 1.23 -0.26 -1.15 3.20
H14 -3.69 0.29 0.16 -2.15 3.79 0.88
H15 -0.08 1.77 -1.17 -11.20 10.34 -6.73
H16 2.16 2.04 -1.74 1.90 3.18 -3.35
H17 3.79 0.70 -0.49 5.78 0.57 -0.72
H18 0.68 -1.29 1.51 -1.95 -4.25 3.85

Bond to hydrogen, length, relaxed length, force on H away from its neighbour:
C1–H12 1.21 1.08 -2.92
C1–H13 1.00 1.08 3.38
C1–H14 1.00 1.09 4.03
C6–H15 0.85 1.07 16.64
C7–H16 0.98 1.07 4.92
C8–H17 0.97 1.07 5.73
C11–H18 0.96 1.07 6.04

# C=CC(=S)CBr

Energy above the relaxed shape: 0.50 eV

atom x y z Fx Fy Fz
C1 -1.25 0.16 -1.12 1.80 -0.41 -1.35
C2 -1.19 0.20 0.20 5.44 -1.60 -1.32
C3 0.10 -0.11 0.97 -2.09 1.43 0.67
S4 0.06 -0.04 2.64 0.21 -0.26 -1.41
C5 1.35 -0.36 0.21 -0.23 -0.45 -0.05
Br6 2.05 1.17 -0.68 0.15 0.58 -0.12
H7 -0.30 -0.04 -1.75 -1.77 0.34 1.08
H8 -2.16 0.32 -1.66 -0.30 0.13 -0.17
H9 -1.95 0.38 0.80 -3.73 0.88 2.58
H10 2.12 -0.73 0.84 0.62 -0.18 0.62
H11 1.16 -1.08 -0.56 -0.11 -0.46 -0.51

Bond to hydrogen, length, relaxed length, force on H away from its neighbour:
C1–H7 1.16 1.07 -2.10
C1–H8 1.07 1.08 0.36
C2–H9 0.98 1.08 4.61
C5–H10 1.06 1.08 0.88
C5–H11 1.07 1.08 0.70

# N#Cc1ccc([C@](N)(C#N)CB(O)O)cc1

Energy above the relaxed shape: 10.93 eV

atom x y z Fx Fy Fz
N1 -1.51 5.36 0.19 0.45 -2.62 -0.67
C2 -1.32 4.22 -0.04 -0.50 1.54 0.65
C3 -1.07 2.76 -0.22 -0.32 8.25 -0.90
C4 -1.52 1.94 0.60 -7.45 -11.39 10.21
C5 -1.32 0.32 0.56 2.46 7.35 -3.48
C6 -0.39 0.06 -0.50 -1.44 -4.25 2.26
C7 0.10 -1.47 -0.64 -6.51 4.56 -2.66
N8 -0.01 -1.82 -1.93 1.96 -2.87 -6.67
C9 -0.71 -2.36 -0.03 -8.87 -7.61 9.07
N10 -1.49 -3.08 0.68 5.59 4.90 -5.04
C11 1.31 -1.45 -0.18 14.63 -2.97 6.10
B12 1.45 -1.30 1.53 10.00 9.31 -12.07
O13 0.92 -1.56 2.52 -11.71 -8.38 8.93
O14 2.41 -0.20 1.84 -0.27 -1.42 -3.66
C15 0.24 0.85 -1.39 -3.74 7.42 0.07
C16 -0.36 2.39 -1.22 7.97 -5.00 -7.27
H17 -2.42 2.13 1.47 2.97 0.18 -2.53
H18 -1.71 -0.40 1.22 -0.53 -0.40 0.66
H19 0.54 -2.72 -2.17 -1.50 1.97 0.33
H20 -0.90 -1.74 -2.39 -0.07 -0.24 0.15
H21 1.89 -2.55 -0.12 -1.71 1.53 -0.69
H22 2.28 -0.96 -0.77 -3.18 -0.32 1.57
H23 0.12 -2.20 2.06 2.02 1.61 2.72
H24 2.64 -0.15 2.74 0.19 -0.03 1.84
H25 0.65 0.66 -2.36 0.51 -0.46 0.35
H26 0.15 3.10 -1.92 -0.95 -0.68 0.73

Bond to hydrogen, length, relaxed length, force on H away from its neighbour:
C4–H17 1.27 1.08 -3.82
C5–H18 1.05 1.08 0.88
N8–H19 1.08 1.01 -2.47
N8–H20 1.01 1.01 -0.03
C11–H21 1.24 1.10 -2.18
C11–H22 1.24 1.10 -3.37
O13–H23 1.12 0.96 -3.47
O14–H24 0.93 0.96 1.83
C15–H25 1.07 1.08 -0.04
C16–H26 1.12 1.08 -1.32